## Heats of reaction, computed (gas phase, 298.15 K, from a machine-learned potential, ±3 kJ/mol)

reaction: type, reaction enthalpy (kJ/mol), Gibbs energy of reaction (kJ/mol)
- COC(=O)C(N)C(=O)OCS(C)(=O)=O + ClCl → CS(=O)(=O)COC(=O)C(N)C(=O)OCCl + Cl: chlorination of a saturated carbon, -114.9, -112.7
- COC(=O)C(N)C(=O)OCS(C)(=O)=O + ClCl → COC(=O)C(N)(Cl)C(=O)OCS(C)(=O)=O + Cl: chlorination of a saturated carbon, -107.6, -105.0
- COC(=O)C(N)C(=O)OC[N+](=O)[O-] + ClCl → NC(C(=O)OCCl)C(=O)OC[N+](=O)[O-] + Cl: chlorination of a saturated carbon, -115.8, -111.5
- COC(=O)C(N)C(=O)OC[N+](=O)[O-] + O → CO + NC(C(=O)O)C(=O)OC[N+](=O)[O-]: hydrolysis of the C(=O)-O bond, 18.2, 14.8
- COC(=O)C(N)C(C)=O + O → COC(=O)C(N)C(C)(O)O: hydration of the carbonyl group, -38.6, 13.1
- COC(=O)C(N)C(C)=O + C → CC(C)=O + COC(=O)CN: exchange of groups with methane, 10.6, -2.3
- COC(=O)C(N)C(C)C + O → CC(C)C(N)C(=O)O + CO: hydrolysis of the C(=O)-O bond, 21.1, 18.0
- COC(=O)C(N)C(C)C + ClCl → COC(=O)C(N)(Cl)C(C)C + Cl: chlorination of a saturated carbon, -138.5, -132.9
- COC(=O)C(N)C(F)(F)F + ClCl → COC(=O)C(N)(Cl)C(F)(F)F + Cl: chlorination of a saturated carbon, -114.8, -110.4
- COC(=O)C(N)C(F)(F)F + C → COC(C)=O + NCC(F)(F)F: exchange of groups with methane, -4.0, -16.5
- COC(=O)C(N)C=O + O → CO + NC(C=O)C(=O)O: hydrolysis of the C(=O)-O bond, 13.7, 11.7
- COC(=O)C(N)C=O + [H][H] → COC(=O)C(N)CO: hydrogenation of the C=O bond, -86.0, -48.6